Conformers, calculated (isolated molecules, atoms numbered as in the SMILES, hydrogens last, machine-learned potential, ±0.4 kJ/mol):

[SiH3][C@H]1C[C@H]1CCl

conformer	shape	relative energy (kJ/mol)
1	C3-C4-C5-Cl6 146°	0.00
2	C3-C4-C5-Cl6 -83°	2.36

15
[SiH3][C@H]1C[C@H]1CCl conformer 1, 0.00 kJ/mol
Si 0.9766 -1.6019 0.3853
C -0.5253 -0.7789 -0.3287
C -1.4252 0.0841 0.5351
C -0.6456 0.7055 -0.5838
C 0.4744 1.6360 -0.2508
Cl 1.8038 1.5023 -1.4486
H 0.5557 -2.8309 1.0889
H 1.9518 -1.9658 -0.6585
H 1.6202 -0.7069 1.3690
H -1.0575 -1.3818 -1.0551
H -2.4933 -0.0170 0.4205
H -1.0965 0.2936 1.5442
H -1.2029 0.9786 -1.4692
H 0.9120 1.4101 0.7168
H 0.1519 2.6730 -0.2652

15
[SiH3][C@H]1C[C@H]1CCl conformer 2, 2.36 kJ/mol
Si 1.3333 -1.4599 -0.0353
C -0.3096 -0.7890 -0.5691
C -1.3396 -0.3512 0.4568
C -0.7343 0.6639 -0.4519
C 0.2101 1.6824 0.0985
Cl -0.6897 3.0524 0.8251
H 1.2404 -2.9269 0.0968
H 2.3925 -1.1420 -1.0149
H 1.7156 -0.8928 1.2740
H -0.7283 -1.2875 -1.4356
H -2.3682 -0.6329 0.2946
H -1.0323 -0.3273 1.4938
H -1.3652 1.0303 -1.2500
H 0.8452 2.1100 -0.6723
H 0.8299 1.2704 0.8895

[SiH3][C@H]1C[C@@H]1CCl

conformer	shape	relative energy (kJ/mol)
1	C3-C4-C5-Cl6 -150°	0.00
2	C3-C4-C5-Cl6 83°	0.25
3	C3-C4-C5-Cl6 -36°	3.33

15
[SiH3][C@H]1C[C@@H]1CCl conformer 1, 0.00 kJ/mol
Si 0.1298 -2.0079 -0.9230
C 0.3762 -0.5657 0.2076
C 1.1540 0.6411 -0.2786
C -0.3276 0.7377 -0.0848
C -0.8348 1.5506 1.0587
Cl -2.4035 0.9237 1.6597
H -0.0619 -1.4721 -2.2880
H 1.3114 -2.8937 -0.9205
H -1.0565 -2.7970 -0.5400
H 0.4865 -0.7786 1.2649
H 1.5308 0.6380 -1.2911
H 1.7871 1.1442 0.4380
H -0.9377 0.7780 -0.9777
H -1.0090 2.5852 0.7767
H -0.1447 1.5166 1.8983

15
[SiH3][C@H]1C[C@@H]1CCl conformer 2, 0.25 kJ/mol
Si -2.1586 0.6343 -0.1274
C -0.3433 0.4985 -0.4514
C 0.6459 0.9301 0.6141
C 0.4681 -0.5215 0.3258
C 1.5464 -1.2506 -0.4042
Cl 2.8461 -1.7773 0.7142
H -2.9155 -0.3479 -0.9296
H -2.6630 1.9861 -0.4410
H -2.3781 0.3574 1.3079
H -0.0093 0.6582 -1.4704
H 1.5661 1.3891 0.2817
H 0.2579 1.3146 1.5461
H -0.0573 -1.1092 1.0673
H 2.0163 -0.6102 -1.1465
H 1.1784 -2.1515 -0.8865

15
[SiH3][C@H]1C[C@@H]1CCl conformer 3, 3.33 kJ/mol
Si 1.3120 0.5896 1.7122
C 0.6972 -0.0871 0.1080
C -0.2434 -1.2812 0.1076
C -0.7574 0.0683 -0.2623
C -1.1915 0.4101 -1.6617
Cl -0.2061 -0.3799 -2.9246
H 1.6904 2.0124 1.5900
H 2.4827 -0.1667 2.1998
H 0.2197 0.4705 2.7027
H 1.3750 -0.0674 -0.7369
H -0.1096 -1.9994 -0.6872
H -0.5485 -1.6936 1.0586
H -1.3906 0.5535 0.4728
H -1.1140 1.4788 -1.8428
H -2.2160 0.0923 -1.8360

C=CC/C=C\C1CCC1

conformer	shape	relative energy (kJ/mol)
1	C1-C2-C3-C4 -9°; C2-C3-C4-C5 85°; C4-C5-C6-C7 133°	0.00
2	C1-C2-C3-C4 10°; C2-C3-C4-C5 -111°; C4-C5-C6-C7 -128°	0.22
3	C1-C2-C3-C4 -118°; C2-C3-C4-C5 -114°; C4-C5-C6-C7 -128°	0.37
4	C1-C2-C3-C4 122°; C2-C3-C4-C5 -88°; C4-C5-C6-C7 -134°	2.28